## Geometry and vibrations (computed, isolated molecules, Å, at the energy minimum)

### C[S@](=O)c1cccc(/C=C\CCl)c1, C10H11ClOS

24
C[S@](=O)c1cccc(/C=C\CCl)c1 C10H11ClOS
O -3.7749 -1.2885 0.5240
H 0.7633 0.9473 -3.0844
C -1.5333 -0.1010 -0.1887
C 2.5679 0.1360 1.1611
H -2.1457 -2.1412 2.7667
C 0.5036 0.9352 -0.9532
Cl 2.0221 0.6000 2.8166
H -0.6857 -1.2330 2.2877
H 3.5374 -0.3313 1.3008
C -1.0697 -0.0178 -2.5325
H 1.8555 -0.5980 0.7992
C 2.6631 1.3169 0.2616
H -1.3489 -2.5111 1.2074
C 0.1184 0.6489 -2.2686
H 3.5446 1.9344 0.3744
C -1.5851 -1.7323 1.9294
S -2.6620 -0.5275 1.1362
C -0.3510 0.5761 0.0891
H -2.8428 -0.9186 -1.6588
H 2.0051 2.4654 -1.3430
C 1.7740 1.6317 -0.6901
H -1.3486 -0.2362 -3.5533
C -1.9076 -0.4035 -1.4884
H -0.0997 0.8480 1.1067

Vibrational wavenumbers, cm⁻¹: 35, 48, 58, 99, 124, 152, 197, 240, 252, 274, 310, 347, 367, 417, 458, 468, 496, 573, 658, 679, 693, 702, 728, 793, 824, 876, 924, 940, 950, 956, 976, 995, 1007, 1012, 1052, 1099, 1107, 1126, 1181, 1189, 1226, 1268, 1292, 1310, 1330, 1345, 1434, 1449, 1455, 1471, 1496, 1513, 1615, 1644, 1689, 3039, 3100, 3147, 3155, 3157, 3162, 3176, 3180, 3186, 3197, 3208
Zero-point energy: 488.2 kJ/mol
Entropy at 298.15 K (vibrations below 60 cm^-1 counted as 60): 481.0 J/(mol K)
Rotational constants (GHz): 0.822, 0.442, 0.303

### CS/C=C/c1cccc(-c2ccc(C#N)cc2)c1, C16H13NS

31
CS/C=C/c1cccc(-c2ccc(C#N)cc2)c1 C16H13NS
C 0.2510 1.5914 -2.0732
C 0.8432 -0.2904 -0.6826
H 0.3654 2.1424 -2.9962
C -0.5854 2.0795 -1.0806
H 2.6017 -4.3552 -2.0855
C 1.6049 -1.5373 -0.4594
H -5.6864 4.2370 2.3400
H 3.3503 -3.1722 1.9615
C -1.6376 1.8205 1.1937
H -1.1101 3.0112 -1.2388
C 2.1796 -1.8086 0.7860
C -0.0039 0.2087 0.3081
C 3.0549 -3.8922 -0.0393
C 2.9000 -2.9733 0.9999
C -5.0214 3.8238 1.5860
H -5.4990 2.9695 1.1148
C 1.7690 -2.4672 -1.4906
C -0.7365 1.3837 0.1250
H 2.0807 -1.0887 1.5863
H 1.3125 -2.2819 -2.4527
C 2.4858 -3.6362 -1.2880
C 3.7954 -5.1010 0.1767
N 4.3910 -6.0790 0.3512
C -2.5717 2.7761 1.0832
H -1.5376 1.3037 2.1419
H -0.1215 -0.3415 1.2335
S -3.5147 3.3283 2.4416
H -2.7469 3.2936 0.1467
H 1.6326 0.0531 -2.6521
H -4.8064 4.5917 0.8465
C 0.9613 0.4106 -1.8834

Vibrational wavenumbers, cm⁻¹: 17, 40, 43, 68, 84, 100, 113, 147, 158, 172, 215, 229, 284, 293, 305, 360, 410, 425, 465, 496, 520, 547, 562, 599, 612, 656, 694, 707, 739, 744, 791, 797, 826, 855, 857, 868, 894, 916, 924, 962, 978, 979, 992, 995, 1001, 1014, 1038, 1064, 1116, 1130, 1191, 1200, 1211, 1225, 1254, 1291, 1312, 1326, 1332, 1341, 1351, 1359, 1425, 1458, 1477, 1491, 1522, 1551, 1601, 1627, 1643, 1655, 1659, 2279, 3050, 3141, 3150, 3153, 3155, 3170, 3181, 3191, 3192, 3194, 3204, 3210, 3212
Zero-point energy: 632.7 kJ/mol
Entropy at 298.15 K (vibrations below 60 cm^-1 counted as 60): 553.0 J/(mol K)
Rotational constants (GHz): 1.054, 0.122, 0.112

### CS/C=C\c1cccc(-c2ccc(C#N)cc2)c1, C16H13NS

31
CS/C=C\c1cccc(-c2ccc(C#N)cc2)c1 C16H13NS
C 0.0185 2.8711 -1.3001
C -0.7679 -1.9432 -1.0640
H -0.5343 -4.0810 -1.2999
H -2.2653 -2.7877 -2.3516
C 0.3447 -3.5869 0.4996
H 0.6668 -0.7752 0.0306
H 1.9424 -4.4473 2.7317
C 0.9656 2.9536 1.3135
H 1.5208 -3.2216 3.9376
C 1.6629 5.2824 1.0029
H -0.3261 2.8348 -2.3239
C 1.0674 4.0806 0.4961
N 2.1443 6.2531 1.4125
C -1.7780 0.5353 -1.8993
C 1.1668 -3.7611 3.0630
H 0.6019 -4.6258 0.6647
C -2.3312 -0.6449 -2.3832
H 0.2946 0.9301 1.4617
C 0.3901 1.7942 0.8185
H -2.1918 1.4881 -2.1995
H 1.3296 2.9955 2.3296
C -0.7026 0.4917 -1.0102
H -3.1621 -0.6059 -3.0734
C -0.2971 -3.2588 -0.6353
S 0.8314 -2.5244 1.7965
C 0.5912 4.0364 -0.8152
C -0.2050 -0.7491 -0.6072
C -1.8290 -1.8716 -1.9756
H 0.6812 4.9085 -1.4462
C -0.0918 1.7343 -0.4934
H 0.2619 -4.3051 3.3194

Vibrational wavenumbers, cm⁻¹: 25, 42, 48, 57, 67, 108, 139, 159, 166, 194, 210, 253, 276, 295, 373, 407, 412, 470, 493, 498, 522, 549, 560, 597, 653, 668, 684, 702, 722, 742, 748, 762, 802, 815, 855, 859, 908, 921, 927, 949, 978, 980, 993, 995, 1003, 1016, 1038, 1069, 1116, 1132, 1188, 1195, 1201, 1225, 1238, 1292, 1307, 1326, 1341, 1354, 1357, 1398, 1429, 1468, 1478, 1490, 1514, 1550, 1601, 1620, 1644, 1650, 1659, 2279, 3052, 3145, 3152, 3155, 3174, 3178, 3186, 3187, 3193, 3198, 3203, 3209, 3211
Zero-point energy: 634.0 kJ/mol
Entropy at 298.15 K (vibrations below 60 cm^-1 counted as 60): 547.6 J/(mol K)
Rotational constants (GHz): 0.573, 0.202, 0.152

### CS/C=C\c1cccc(-c2ccccc2)c1, C15H14S

30
CS/C=C\c1cccc(-c2ccccc2)c1 C15H14S
C 2.5336 -1.7038 -1.5832
H 3.7587 -0.5578 -3.9084
H -3.3490 0.1618 1.8170
C 0.9513 -1.8525 0.3816
H -0.1183 -2.4948 3.5428
H -4.7618 2.1068 1.2871
C -3.7477 2.0638 0.9149
C -0.0537 -2.0104 2.5785
C -1.1490 1.9288 -0.0521
S 2.3027 -0.0393 -2.0594
H 3.2548 -2.2367 -2.1905
C -1.9489 3.0228 -0.3578
H -1.5271 -0.5266 3.0601
H 2.2403 -3.3891 -0.4314
C 0.1171 -0.7654 0.1090
H 4.6723 0.0445 -2.4982
H 1.4636 -3.3379 1.8473
H 0.1251 -0.3139 -0.8727
H -0.1298 1.8900 -0.4133
C -3.2516 3.0944 0.1238
C 1.9312 -2.3608 -0.5768
C 0.8377 -2.4832 1.6269
C 3.7679 0.1577 -3.0897
H -1.5520 3.8224 -0.9675
H -3.8741 3.9449 -0.1148
C -0.8552 -0.9081 2.3034
C -0.7829 -0.2783 1.0594
C -2.9475 0.9698 1.2207
H 3.7300 1.1643 -3.4979
C -1.6374 0.8864 0.7412

Vibrational wavenumbers, cm⁻¹: 25, 50, 56, 61, 92, 133, 161, 189, 206, 249, 282, 317, 377, 410, 415, 484, 498, 517, 596, 623, 627, 670, 702, 709, 713, 723, 746, 772, 786, 817, 860, 906, 914, 925, 940, 948, 977, 990, 993, 1002, 1005, 1013, 1019, 1046, 1074, 1103, 1115, 1173, 1187, 1194, 1204, 1236, 1295, 1310, 1329, 1350, 1356, 1361, 1397, 1452, 1478, 1486, 1491, 1514, 1538, 1615, 1628, 1645, 1648, 1654, 3050, 3143, 3151, 3154, 3172, 3175, 3175, 3179, 3186, 3189, 3196, 3197, 3202, 3207
Zero-point energy: 638.5 kJ/mol
Entropy at 298.15 K (vibrations below 60 cm^-1 counted as 60): 510.2 J/(mol K)
Rotational constants (GHz): 0.673, 0.302, 0.214